## Isomers, computed (gas phase, 298.15 K)

### C9H4N2O3 (±3 kJ/mol)

isomer: ΔH relative to the lowest isomer listed (kJ/mol)
C#Cc1cc2nnoc2cc1C(=O)O: 0
N#Cc1cc2ccc([N+](=O)[O-])cc2o1: 47
N#Cc1ccc2cc([N+](=O)[O-])oc2c1: 59

### C10H16N2S (±1 kJ/mol)

C[C@H](N)C[C@@H](C)c1ccnc(S)c1: 3
C[C@@H](C[C@H](C)N)c1ccnc(S)c1: 0

### C11H15N3 (±1 kJ/mol)

C(=N/c1ccccc1)/C1CNCNC1: 15
C(=N\c1ccccc1)/C1CNCNC1: 0

### C7H10O2S (±0.8 kJ/mol)

C=C/C=C(/SC)C(=O)CO: 7
C=C/C=C(\SC)C(=O)CO: 0